**Electron affinities of radicals, computed (isolated molecules, 298.15 K, ±0.02 eV)**

radical: anion, electron affinity (eV)
COC(=O)c1cncc(C[O])c1: COC(=O)c1cncc(C[O-])c1, 2.545
COC(=O)c1cncc([O])c1: COC(=O)c1cncc([O-])c1, 2.851
[CH2]C(=O)Oc1cncc(C(=O)OC)c1: [CH2-]C(=O)Oc1cncc(C(=O)OC)c1, 2.476
[CH2]S(=O)(=O)c1cncc(C(=O)OC)c1: [CH2-]S(=O)(=O)c1cncc(C(=O)OC)c1, 2.739
COC(=O)c1cncc([S])c1: COC(=O)c1cncc([S-])c1, 2.834